# Computed geometry and vibrations of CN(C)c1cc(N)nc(S)c1, C7H11N3S (isolated molecules, Å, at the energy minimum)

Frequencies (harmonic, cm-1): 66, 99, 147, 158, 172, 202, 218, 229, 261, 272, 358, 371, 391, 454, 540, 544, 554, 592, 620, 671, 738, 797, 814, 849, 911, 960, 997, 1046, 1089, 1110, 1139, 1152, 1185, 1230, 1266, 1316, 1340, 1415, 1449, 1477, 1484, 1496, 1500, 1521, 1524, 1549, 1598, 1642, 1655, 2722, 2999, 3004, 3086, 3091, 3138, 3148, 3222, 3232, 3580, 3697
Zero-point energy: 467 kJ/mol
Entropy at 298.15 K (vibrations below 60 cm^-1 counted as 60): 441.9 J/(mol K)
Rotational constants (GHz): 1.286, 0.714, 0.462

22
CN(C)c1cc(N)nc(S)c1
H -2.83 2.16 1.03
C -0.72 0.87 0.23
C 2.30 -0.63 -1.32
C 0.20 -0.06 -0.25
H -2.27 -3.13 2.29
N -1.91 -0.83 1.46
C 1.49 1.71 -1.29
H 2.30 1.81 -2.00
H 1.93 -1.56 -1.75
C 0.05 -1.39 0.18
H 0.62 2.22 -1.70
H -3.49 0.91 1.95
H 0.74 -2.17 -0.11
C -1.75 0.44 1.06
C -1.01 -1.70 1.02
N -2.66 1.34 1.59
H -0.66 1.92 -0.02
H 2.85 -0.86 -0.40
S -1.19 -3.38 1.54
H 1.77 2.21 -0.36
H 3.00 -0.19 -2.03
N 1.21 0.30 -1.10